Calculated bonds broken and formed (isolated molecules, 298.15 K, bond dissociation enthalpies in kJ/mol, ±2 kJ/mol):

C#CC1CCNCS1 + OO (hydrogen peroxide) -> C#CO (hydroxyacetylene) + OC1CCNCS1
Broken: C-C in C#CC1CCNCS1 488, O-O in OO (hydrogen peroxide) 210
Formed: C-O in C#CO (hydroxyacetylene) 512, C-O in OC1CCNCS1 370
ΔH = 698 - 882 = -184 kJ/mol

CCN1CCC(C=O)CC1=O + CCl (chloromethane) -> CC=O (acetaldehyde) + CCN1CCC(Cl)CC1=O
Broken: C-C in CCN1CCC(C=O)CC1=O 343, C-Cl in CCl (chloromethane) 350
Formed: C-C in CC=O (acetaldehyde) 353, C-Cl in CCN1CCC(Cl)CC1=O 356
ΔH = 693 - 709 = -16 kJ/mol